Conformers, calculated (gas phase, atoms numbered as in the SMILES, hydrogens last, ±0.1 kcal/mol)

**FC(F)(F)[C@@]1(Cc2ccc[nH]2)CCC[C@H]2CCC[C@H]2C1**

conformer  shape                                                  energy above the lowest (kcal/mol)
1          F1-C2-C5-C6 -59°; C2-C5-C6-C7 -172°; C5-C6-C7-C8 -87°  0.00
2          F1-C2-C5-C6 178°; C2-C5-C6-C7 86°; C5-C6-C7-C8 105°    1.21
3          F1-C2-C5-C6 59°; C2-C5-C6-C7 -90°; C5-C6-C7-C8 -103°   1.45
4          F1-C2-C5-C6 -59°; C2-C5-C6-C7 -172°; C5-C6-C7-C8 -87°  1.92
5          F1-C2-C5-C6 59°; C2-C5-C6-C7 -88°; C5-C6-C7-C8 -114°   2.16

**FC(F)(F)C1(Cc2ccccc2)CNC1**

conformer  shape                                                  energy above the lowest (kcal/mol)
1          F1-C2-C5-C6 -71°; C2-C5-C6-C7 65°; C5-C6-C7-C8 88°     0.00
2          F1-C2-C5-C6 -60°; C2-C5-C6-C7 -179°; C5-C6-C7-C8 -90°  0.03
3          F1-C2-C5-C6 170°; C2-C5-C6-C7 63°; C5-C6-C7-C8 85°     1.68
4          F1-C2-C5-C6 170°; C2-C5-C6-C7 66°; C5-C6-C7-C8 89°     1.72

**FC(F)(F)[C@@]1(F)CCO[C@](Cl)(Br)SC1**

conformer  shape             energy above the lowest (kcal/mol)
1          F1-C2-C5-F6 -64°  0.00
2          F1-C2-C5-F6 -57°  2.78
3          F1-C2-C5-F6 177°  4.03

**FC(F)(F)[C@@]1(Oc2ccccc2)CCC[C@@H]2COC[C@@H]21**

conformer  shape                                                                                                                             energy above the lowest (kcal/mol)
1          F1-C2-C5-O6 163°; C2-C5-O6-C7 82°; C5-O6-C7-C8 93°; C2 on C5 axial; O6 on C5 equatorial; C17 on C16 equatorial; C19 on C20 axial  0.00
2          F1-C2-C5-O6 49°; C2-C5-O6-C7 70°; C5-O6-C7-C8 -102°                                                                               1.83
3          F1-C2-C5-O6 -63°; C2-C5-O6-C7 103°; C5-O6-C7-C8 139°                                                                              2.15

**FC(F)(F)[C@@]1(Oc2ccccc2)CCC[C@@H]2COC[C@H]21**

conformer  shape                                                                                                                                      energy above the lowest (kcal/mol)
1          F1-C2-C5-O6 -66°; C2-C5-O6-C7 168°; C5-O6-C7-C8 88°; C2 on C5 axial; O6 on C5 equatorial; C17 on C16 equatorial; C19 on C20 equatorial     0.00
2          F1-C2-C5-O6 -177°; C2-C5-O6-C7 -102°; C5-O6-C7-C8 -89°; C2 on C5 axial; O6 on C5 equatorial; C17 on C16 equatorial; C19 on C20 equatorial  0.32
3          F1-C2-C5-O6 -69°; C2-C5-O6-C7 115°; C5-O6-C7-C8 -83°; C2 on C5 axial; O6 on C5 equatorial; C17 on C16 equatorial; C19 on C20 equatorial    0.71
4          F1-C2-C5-O6 -76°; C2-C5-O6-C7 77°; C5-O6-C7-C8 -94°; C2 on C5 axial; O6 on C5 equatorial; C17 on C16 equatorial; C19 on C20 equatorial     0.72

**FC(F)(F)[C@@]1(Oc2ccccc2)CCC[C@H]2COC[C@@H]21**

conformer  shape                                                                                                                                   energy above the lowest (kcal/mol)
1          F1-C2-C5-O6 50°; C2-C5-O6-C7 107°; C5-O6-C7-C8 126°; C2 on C5 equatorial; O6 on C5 axial; C17 on C16 equatorial; C19 on C20 equatorial  0.00
2          F1-C2-C5-O6 49°; C2-C5-O6-C7 58°; C5-O6-C7-C8 81°; C2 on C5 equatorial; O6 on C5 axial; C17 on C16 equatorial; C19 on C20 equatorial    0.08